Geometry (computed, gas phase, Å, at the energy minimum)

**CO[C@@H](Br)CC[C@H](C)[C@@]1(N)[C@@H](SC)OSC[C@@H](N)[C@@H]1N, C12H26BrN3O2S2**

Rotational constants (GHz): 0.302, 0.163, 0.148

46
CO[C@@H](Br)CC[C@H](C)[C@@]1(N)[C@@H](SC)OSC[C@@H](N)[C@@H]1N
C -0.053 -1.406 -0.834
H 1.046 -3.131 -0.059
H 2.486 -1.599 0.624
H 1.909 3.534 1.256
Br -1.823 0.194 3.194
H 0.484 0.317 1.198
S 0.491 3.252 -0.531
H 0.590 2.467 1.736
H 1.282 2.289 -4.174
N 2.297 -0.835 -1.384
H -1.654 -2.308 0.237
H 1.589 1.498 -1.886
N 2.102 -0.974 1.319
N 3.001 1.399 2.028
H -0.161 1.900 -5.131
C 1.410 0.131 0.657
H 2.125 -1.127 -2.339
O -3.567 -1.426 1.691
C 0.673 0.940 -1.676
O -0.235 1.851 -1.046
S -0.001 0.449 -3.279
H -0.549 -1.471 1.281
H 3.327 0.450 2.168
H -1.519 0.735 0.313
H 1.479 -1.487 1.923
C 1.058 -0.286 -0.805
H -0.331 2.805 -3.615
C -4.604 -1.438 2.659
H -0.638 -1.238 -1.743
H -4.188 -1.329 3.660
C -2.032 -0.221 0.350
H -3.635 0.612 1.565
C 0.229 2.023 -4.124
H 2.871 1.598 -0.090
H -5.105 -2.395 2.565
C 0.498 -2.832 -0.951
C 1.313 2.671 0.945
H -5.313 -0.629 2.470
H -0.341 -3.517 -1.070
C -1.064 -1.395 0.323
C 2.233 1.453 0.794
H 2.995 -0.101 -1.436
H 1.155 -2.965 -1.805
C -2.935 -0.224 1.557
H -2.681 -0.263 -0.530
H 3.788 2.031 1.992

**CO[C@@H](C(=O)[C@@H](C)SC)c1nnn(C=O)n1, C8H12N4O3S**

Rotational constants (GHz): 0.951, 0.243, 0.234

28
CO[C@@H](C(=O)[C@@H](C)SC)c1nnn(C=O)n1
C -0.468 0.136 0.798
C -1.922 -0.381 2.788
C 0.113 -0.298 -0.554
H -0.326 -3.044 -2.242
N 2.455 -0.698 0.288
S -3.043 -0.081 0.227
H 1.031 -1.916 -2.446
O -0.209 -1.640 -0.798
H -3.911 2.084 -0.014
H -1.088 -0.776 3.368
C 4.590 1.297 -1.551
H -2.836 -0.886 3.091
N 2.200 0.764 -1.382
H -0.629 -1.383 -2.808
H -2.251 2.176 0.601
H -0.332 0.356 -1.314
N 3.632 -0.256 0.001
H -2.004 0.679 3.016
N 3.468 0.622 -0.999
C -0.017 -2.008 -2.152
C -1.674 -0.607 1.312
H 5.502 0.987 -1.032
H -3.592 1.762 1.697
O -0.010 1.109 1.352
C -3.203 1.654 0.689
H -1.568 -1.664 1.074
O 4.505 2.075 -2.447
C 1.589 -0.063 -0.562

**CO[C@@H](C(=O)[C@H](C)SC)c1nnn(C=O)n1, C8H12N4O3S**

Rotational constants (GHz): 0.654, 0.374, 0.281

28
CO[C@@H](C(=O)[C@H](C)SC)c1nnn(C=O)n1
S -0.274 0.609 2.069
H -0.404 -1.305 -1.835
C 2.008 -0.831 -2.692
C -0.035 0.689 -1.213
H -2.387 0.512 3.070
O 1.604 -1.072 -1.354
H 1.619 -0.270 1.031
H 1.768 -2.550 2.024
H -2.178 -0.876 1.981
H 0.205 -2.339 2.803
N -0.988 2.497 -1.382
O -0.894 -2.203 0.404
C -0.055 -1.342 0.265
C 0.249 -0.779 -1.132
C -2.021 3.451 -1.619
O -1.864 4.623 -1.494
C 1.093 -1.814 2.459
H 1.937 0.230 -2.940
C 0.732 -0.771 1.420
H -2.939 2.937 -1.920
N 0.257 2.794 -1.003
N 0.872 1.661 -0.892
H 1.583 -1.341 3.307
H 3.043 -1.147 -2.765
H 1.398 -1.411 -3.389
H -1.423 -0.878 3.594
N -1.207 1.189 -1.539
C -1.698 -0.264 2.741

**CO[C@@H](C(=O)Oc1nnsn1)[Si@@](C)(CCCO)c1ncsc1C, C12H18N4O4S2Si**

Rotational constants (GHz): 0.423, 0.115, 0.108

41
CO[C@@H](C(=O)Oc1nnsn1)[Si@@](C)(CCCO)c1ncsc1C
H 3.209 -4.064 0.934
H -1.318 2.931 -0.035
H -1.824 -1.749 -0.823
S 0.644 5.866 0.186
H -2.481 2.369 -1.775
N 2.276 5.630 0.335
C 1.365 3.643 0.296
H -1.008 -0.337 2.898
H 2.149 -1.271 -3.289
H -2.148 -2.645 1.634
H 3.048 -1.153 -1.756
C 2.194 -3.701 0.988
C 2.306 -0.672 -2.397
C -2.096 0.271 -1.503
C -1.660 -3.611 1.527
H -2.906 -0.080 -2.146
N 2.522 4.362 0.379
H 2.062 -0.069 0.012
C 1.134 0.148 -0.533
O 0.904 2.185 -1.831
C 0.477 -2.298 0.877
C -1.848 -0.749 -0.383
O 1.427 2.303 0.373
H -1.827 -4.175 2.443
C -0.198 -3.427 1.263
Si -0.241 -0.578 0.584
C -0.338 0.238 2.253
C 1.110 1.615 -0.805
H -2.148 -4.145 0.711
H 0.647 0.235 2.722
N 0.233 4.303 0.189
S 0.902 -4.742 1.432
H -0.705 1.258 2.189
H -2.690 -0.739 0.317
O -1.557 2.003 0.049
C -2.482 1.634 -0.969
N 1.850 -2.476 0.731
O 1.059 -0.596 -1.726
H -1.206 0.360 -2.126
H 2.653 0.322 -2.686
H -3.488 1.600 -0.538

**CO[C@@H](C(=O)SC)n1nc(CC(=O)n2ncnn2)nc1Cl, C9H10ClN7O3S**

Rotational constants (GHz): 0.605, 0.143, 0.134

31
CO[C@@H](C(=O)SC)n1nc(CC(=O)n2ncnn2)nc1Cl
Cl 1.259 -2.394 0.115
N 0.311 1.287 0.537
H 0.991 3.340 -0.853
H -0.926 -4.374 4.796
H 0.584 -3.707 4.124
O 0.675 -1.196 3.314
H 2.684 2.941 -0.501
H -0.370 -2.750 5.275
C -0.107 1.170 -4.780
O 3.137 2.644 -2.947
C 1.767 2.585 -0.965
C 1.112 -0.711 0.073
H -3.063 0.441 0.595
C -2.577 -0.352 0.022
H -1.286 0.363 2.109
N 0.204 -0.041 0.808
N -0.235 1.740 -2.740
C 1.296 1.320 -0.336
C -0.420 -3.472 4.465
N 0.998 1.906 -3.226
O -1.838 -1.207 0.891
N 1.119 1.561 -4.505
C 2.093 2.403 -2.426
H -1.931 0.095 -0.734
N 1.830 0.108 -0.659
S -1.392 -2.815 3.101
N -0.950 1.273 -3.717
C -0.882 -0.535 1.629
C -0.350 -1.454 2.735
H -3.324 -0.975 -0.455
H -0.409 0.806 -5.744

**CO[C@@H](C(=O)c1ccccc1)[C@@H]1[C@@H](O)CCC[C@@H]1F, C15H19FO3**

Rotational constants (GHz): 0.674, 0.243, 0.224

38
CO[C@@H](C(=O)c1ccccc1)[C@@H]1[C@@H](O)CCC[C@@H]1F
H -0.477 -1.302 2.426
C -2.606 1.300 2.135
H 3.218 -1.875 -1.562
H 4.691 -0.543 -3.054
H -0.476 -1.794 -2.816
H -2.164 1.574 4.227
C -0.462 0.680 3.251
H -1.042 -1.879 0.039
H -0.003 1.639 2.993
C -0.794 0.102 0.822
O -1.297 -0.466 -1.438
O 1.340 -2.253 -0.089
C 0.858 -1.257 -0.602
H 3.964 1.698 -3.813
C 2.095 1.617 -2.763
H 0.015 0.334 4.167
F -2.891 -0.894 1.313
C -0.607 -0.931 -0.297
C 3.325 1.112 -3.167
C 3.735 -0.149 -2.741
C 1.264 0.863 -1.941
C 1.673 -0.401 -1.507
H -2.407 -0.096 3.750
H -0.349 1.053 0.513
H -2.733 0.668 0.073
C -2.291 0.340 1.011
O 1.293 -0.299 2.033
C -1.444 -1.473 -2.422
H -2.030 -1.044 -3.229
H 0.301 1.251 -1.652
H -2.230 2.287 1.851
H 1.579 -1.148 1.687
C 2.916 -0.898 -1.911
C -1.962 0.850 3.438
H -1.967 -2.340 -2.010
H 1.777 2.596 -3.092
H -3.689 1.379 2.232
C -0.124 -0.304 2.144